Reaction thermochemistry, computed (gas phase, 298.15 K, machine-learned potential, ±0.6 kcal/mol):

reaction	heat of reaction (kcal/mol)	ΔG (kcal/mol)	log10 K
COCC(O)CC(C)C + methane, C -> CC(C)CC(C)O + dimethyl ether, COC	7.1	5.4	-4.0
COCC(O)CC(C)C -> COCC=CC(C)C + water, O	12.5	0.9	-0.6
COCC(O)CC(C)C -> COCC(=O)CC(C)C + hydrogen, [H][H]	16.9	7.7	-5.7
COCC(O)CC(C)C + chlorine, ClCl -> COCC(O)CC(C)CCl + hydrogen chloride, Cl	-28.8	-28.1	20.6
COCC(O)CC(C)C + chlorine, ClCl -> COC(Cl)C(O)CC(C)C + hydrogen chloride, Cl	-32.6	-31.7	23.3
COCC(O)CC(C)C -> COC=CCC(C)C + water, O	8.6	-2.6	1.9
COCC(O)CC(C)C + methane, C -> CC(C)CCO + CCOC	8.3	5.8	-4.3
COCC(O)CC(F)(F)F + chlorine, ClCl -> COCC(O)(Cl)CC(F)(F)F + hydrogen chloride, Cl	-30.8	-29.9	21.9
COCC(O)CC(F)(F)F -> COC=CCC(F)(F)F + water, O	7.2	-4.1	3.0
COCC(O)CC(F)(F)F + methane, C -> CCC(O)COC + fluoroform, FC(F)F	8.2	6.3	-4.6
COCC(O)CC(F)(F)F + chlorine, ClCl -> COCC(O)C(Cl)C(F)(F)F + hydrogen chloride, Cl	-24.2	-23.5	17.2
COCC(O)CC(F)(F)F -> COCC=CC(F)(F)F + water, O	13.6	1.9	-1.4
COCC(O)CC(F)(F)F + methane, C -> CC(O)CC(F)(F)F + dimethyl ether, COC	5.5	3.9	-2.8
COCC(O)CC(F)(F)F -> COCC(=O)CC(F)(F)F + hydrogen, [H][H]	19.7	10.7	-7.8
COCC(O)CCO + methane, C -> CCOC + OCCCO	6.9	4.6	-3.4
COCC(O)CCO + chlorine, ClCl -> COC(Cl)C(O)CCO + hydrogen chloride, Cl	-34.0	-32.9	24.1
COCC(O)CCO + chlorine, ClCl -> COCC(O)C(Cl)CO + hydrogen chloride, Cl	-30.9	-30.2	22.2
COCC(O)CCO -> C=CC(O)COC + water, O	10.4	-1.2	0.9
COCC(O)CCO -> COCC(=O)CCO + hydrogen, [H][H]	15.6	6.4	-4.7
COCC(O)CCO -> COC=CCCO + water, O	8.2	-3.0	2.2
COCC(O)CCO -> COCC(O)CC=O + hydrogen, [H][H]	16.9	8.0	-5.9
COCC(O)CCO + methane, C -> 1-propanol, CCCO + COCCO	7.6	4.9	-3.6
COCC(O)CCc1ccccc1 + chlorine, ClCl -> OC(CCc1ccccc1)COCCl + hydrogen chloride, Cl	-31.8	-30.9	22.7
COCC(O)CCc1ccccc1 + nitric acid, O[N+](=O)[O-] -> COCC(O)CCc1ccccc1[N+](=O)[O-] + water, O	-26.9	-24.8	18.2
COCC(O)CCc1ccccc1 -> COCC(=O)CCc1ccccc1 + hydrogen, [H][H]	17.2	8.6	-6.3
COCC(O)CCc1ccccc1 + chlorine, ClCl -> COCC(O)CCc1ccccc1Cl + hydrogen chloride, Cl	-29.4	-28.5	20.9
COCC(O)CCc1ccccc1 + nitric acid, O[N+](=O)[O-] -> COCC(O)CCc1ccc([N+](=O)[O-])cc1 + water, O	-31.5	-29.9	21.9
COCC(O)CCc1ccccc1 + methane, C -> CCC(O)COC + toluene, Cc1ccccc1	3.6	0.3	-0.2
COCC(O)CCc1ccccc1 -> COCC=CCc1ccccc1 + water, O	13.3	1.6	-1.2
COCC(O)CCc1ccccc1 + methane, C -> CCCc1ccccc1 + COCCO	7.7	4.6	-3.4